Conformers, computed (isolated molecules, atoms numbered as in the SMILES, hydrogens last, ±0.1 kcal/mol)

Cc1ccc(Cl)c(C(=O)O/C(CO)=N\c2nnccc2F)c1:

conformer: shape | energy above the lowest (kcal/mol)
- 1: C5-C7-C8-O9 -40°; C7-C8-O10-C11 162°; C8-O10-C11-C12 131°; O10-C11-C12-O13 173°; C11-C12-O13-H30 10°; hydrogen bond O13-H···N14 2.10 Å | 0.00
- 2: C5-C7-C8-O9 -27°; C7-C8-O10-C11 163°; C8-O10-C11-C12 8°; O10-C11-C12-O13 -179°; C11-C12-O13-H30 -4°; hydrogen bond O13-H···N14 2.01 Å | 1.46
- 3: C5-C7-C8-O9 37°; C7-C8-O10-C11 -165°; C8-O10-C11-C12 -25°; O10-C11-C12-O13 -51°; C11-C12-O13-H30 83°; hydrogen bond O13-H···O9 2.01 Å | 1.62
- 4: C5-C7-C8-O9 -123°; C7-C8-O10-C11 165°; C8-O10-C11-C12 90°; O10-C11-C12-O13 174°; C11-C12-O13-H30 1°; hydrogen bond O13-H···N14 2.11 Å | 1.64
- 5: C5-C7-C8-O9 -27°; C7-C8-O10-C11 169°; C8-O10-C11-C12 4°; O10-C11-C12-O13 -65°; C11-C12-O13-H30 83°; hydrogen bond O13-H···O9 1.98 Å | 2.53

Cc1ccc(Cl)c(N)c1S(N)(=O)=O:

- 1: C5-C7-N8-H19 12°; C7-C9-S10-N11 -62°; C9-S10-N11-H21 56°; hydrogen bond N8-H···O13 2.03 Å | 0.00
- 2: C5-C7-N8-H19 16°; C7-C9-S10-N11 -110°; C9-S10-N11-H21 92°; hydrogen bond N8-H···O13 1.85 Å | 1.85
- 3: C5-C7-N8-H19 -143°; C7-C9-S10-N11 67°; C9-S10-N11-H21 148°; hydrogen bond N8-H···O12 2.00 Å | 1.94